# Bonds broken and formed (computed, gas phase, 298.15 K, bond dissociation enthalpies in kJ/mol, from a machine-learned potential, ±2 kJ/mol)

COC(=O)c1cc(=O)[nH]c(=O)[nH]1 + F (hydrogen fluoride) -> O=c1cc(F)[nH]c(=O)[nH]1 + COC=O (methyl formate)
Broken: C-C in COC(=O)c1cc(=O)[nH]c(=O)[nH]1 451, F-H in F (hydrogen fluoride) 570
Formed: C-F in O=c1cc(F)[nH]c(=O)[nH]1 530, C-H in COC=O (methyl formate) 416
ΔH = 1021 - 946 = 75 kJ/mol

Cc1cc(=O)[nH]c(=O)[nH]1 + ClCl (chlorine) -> Cl (hydrogen chloride) + O=c1cc(CCl)[nH]c(=O)[nH]1
Broken: H-C in Cc1cc(=O)[nH]c(=O)[nH]1 380, Cl-Cl in ClCl (chlorine) 242
Formed: H-Cl in Cl (hydrogen chloride) 431, C-Cl in O=c1cc(CCl)[nH]c(=O)[nH]1 294
ΔH = 622 - 725 = -103 kJ/mol